Geometry of C#CC[C@H](C#C)C#N, C7H5N (calculated, isolated molecules, Å, at the energy minimum)

Rotational constants (GHz): 3.336, 1.439, 1.047

13
C#CC[C@H](C#C)C#N C7H5N
C 1.1867 -2.1549 1.7943
H -1.9522 2.3659 -2.6466
H 1.4368 -2.8709 2.5373
H 0.6087 -0.8316 -1.0572
C 0.9170 -1.3431 0.9483
H -1.5477 -0.7496 0.1965
C -1.6634 1.7243 -1.8515
C 1.4803 0.7717 -0.0715
C -1.3414 1.0046 -0.9415
N 2.2019 1.6740 -0.0688
C -0.9053 0.1278 0.1388
H -0.9660 0.6446 1.0957
C 0.5446 -0.3628 -0.0737